Computed enthalpies of homolysis of CSN1CCC(C(=O)O)CC1=O (gas phase, 298.15 K, from a machine-learned potential, ±0.5 kcal/mol):

bond	radicals formed	enthalpy of homolysis (kcal/mol)
C-S	methyl radical, [CH3] + O=C(O)C1CCN([S])C(=O)C1	65.8
N-S	C[S] + O=C1CC(C(=O)O)CC[N]1	70.6
C-C	CSN1CC[CH]CC1=O + O=[C]O	90.8
C-O	CSN1CCC([C]=O)CC1=O + hydroxyl radical, [OH]	109.5
C-H	[CH2]SN1CCC(C(=O)O)CC1=O + hydrogen atom, [H]	95.5
C-H	CSN1[CH]CC(C(=O)O)CC1=O + hydrogen atom, [H]	92.2
C-H	CSN1C[CH]C(C(=O)O)CC1=O + hydrogen atom, [H]	100.0
C-H	CSN1CC[C](C(=O)O)CC1=O + hydrogen atom, [H]	90.7
O-H	CSN1CCC(C([O])=O)CC1=O + hydrogen atom, [H]	110.2
C-H	CSN1CCC(C(=O)O)[CH]C1=O + hydrogen atom, [H]	94.0